Tautomeric equilibria (calculated, gas phase, 298.15 K, ±0.018 to 0.04 eV)

tautomer A                                        tautomer B                                        ΔH (A to B) (eV)  ΔG (A to B) (eV)
OC(=CC(F)(F)F)OCF                                 O=C(CC(F)(F)F)OCF                                 -0.927            -0.939
S=CCc1ccncc1                                      SC=Cc1ccncc1                                      -0.174            -0.183
S=CC=C1C=CNC=C1                                   SC=Cc1ccncc1                                      -0.463            -0.485
C#CC(C(O)=COC#N)=C(O)C1N=CC(N(C=C)NC(F)(F)F)=N1   C#CC(C(=O)COC#N)C(=O)c1ncc(N(C=C)NC(F)(F)F)[nH]1  -1.178            -1.178
C#CC(C(=O)COC#N)C(O)=C1N=CC(N(C=C)NC(F)(F)F)=N1   C#CC(C(=O)COC#N)C(=O)c1ncc(N(C=C)NC(F)(F)F)[nH]1  -0.506            -0.528
C#CC(C(=O)COC#N)C(=O)C1N=CC(N(C=C)NC(F)(F)F)=N1   C#CC(C(=O)COC#N)C(=O)c1ncc(N(C=C)NC(F)(F)F)[nH]1  -0.622            -0.631
C#CC(C(O)=COC#N)=C(O)c1ncc(N(C=C)NC(F)(F)F)[nH]1  C#CC(C(=O)COC#N)C(=O)c1ncc(N(C=C)NC(F)(F)F)[nH]1  -0.465            -0.471
FC(F)Nc1cc(Cl)cc(C#CC2Oc3n[nH]nc32)c1             FC(F)Nc1cc(Cl)cc(C#CC2Oc3nn[nH]c32)c1             0.236             0.253
FC(F)Nc1cc(Cl)cc(C#CC2Oc3[nH]nnc32)c1             FC(F)Nc1cc(Cl)cc(C#CC2Oc3nn[nH]c32)c1             -0.044            -0.027
CC(O)=Nc1ncc([N+](=O)[O-])cn1                     CC(=O)Nc1ncc([N+](=O)[O-])cn1                     -0.364            -0.368
C=C(O)N=c1ncc([N+](=O)[O-])c[nH]1                 CC(=O)Nc1ncc([N+](=O)[O-])cn1                     -1.402            -1.426
CC(=O)N=C1N=CC(=[N+]([O-])O)C=N1                  CC(=O)Nc1ncc([N+](=O)[O-])cn1                     -1.643            -1.616
C=C(O)N=C1N=CC([N+](=O)[O-])C=N1                  CC(=O)Nc1ncc([N+](=O)[O-])cn1                     -2.287            -2.306
C=C(O)c1ccnc([N+](=O)[O-])c1                      CC(=O)c1ccnc([N+](=O)[O-])c1                      -0.440            -0.458